## Reaction enthalpies from bond strengths (calculated, isolated molecules, 298.15 K, bond dissociation enthalpies in kJ/mol, ±2 kJ/mol)

CC(=O)c1cccc(C(C)C)n1 + Br → CC(C)c1cccc(Br)n1 + CC=O
Broken: C-C in CC(=O)c1cccc(C(C)C)n1 392.0, Br-H in Br 364.7
Formed: C-Br in CC(C)c1cccc(Br)n1 324.8, C-H in CC=O 372.9
ΔH = 756.7 - 697.7 = 59.0 kJ/mol

CC(=O)c1cccc(CN)n1 + BrBr → CC(=O)Br + NCc1cccc(Br)n1
Broken: C-C in CC(=O)c1cccc(CN)n1 391.6, Br-Br in BrBr 192.5
Formed: C-Br in CC(=O)Br 290.0, C-Br in NCc1cccc(Br)n1 324.3
ΔH = 584.1 - 614.3 = -30.2 kJ/mol

CC(=O)c1cccc(N)n1 + [H][H] → N + CC(=O)c1ccccn1
Broken: N-C in CC(=O)c1cccc(N)n1 440.7, H-H in [H][H] 435.4
Formed: N-H in N 448.6, C-H in CC(=O)c1ccccn1 450.7
ΔH = 876.1 - 899.3 = -23.2 kJ/mol

CC(=O)c1cccc([N+](=O)[O-])n1 + N → NC(=O)c1cccc([N+](=O)[O-])n1 + C
Broken: C-C in CC(=O)c1cccc([N+](=O)[O-])n1 377.4, N-H in N 448.6
Formed: C-N in NC(=O)c1cccc([N+](=O)[O-])n1 446.5, C-H in C 438.0
ΔH = 826.0 - 884.5 = -58.5 kJ/mol